# Calculated electron affinities of radicals (isolated molecules, 298.15 K, from a machine-learned potential, ±0.5 kcal/mol)

radical: anion, electron affinity (kcal/mol)
- CC(C)c1cnc(C[O])cn1: CC(C)c1cnc(C[O-])cn1, 54.0
- CC(C)(C)c1cnc([S])cn1: CC(C)(C)c1cnc([S-])cn1, 65.1
- CC(C)c1cnc([O])cn1: CC(C)c1cnc([O-])cn1, 66.9
- CC(C)c1cnc(C([NH])=O)cn1: CC(C)c1cnc(C([NH-])=O)cn1, 72.7
- CC(C)c1cnc(C([O])=O)cn1: CC(C)c1cnc(C(=O)[O-])cn1, 86.6